**Enthalpies of isomers (calculated, gas phase, 298.15 K)**

C12H20F3NOS (±0.3 kcal/mol):

isomer	enthalpy above the lowest of these (kcal/mol)
ON[C@H]1CCC[C@@H]2CCSC[C@H](C(F)(F)F)C[C@H]21	2.4
ON[C@H]1CCC[C@H]2CCSC[C@H](C(F)(F)F)C[C@@H]21	1.1
ON[C@H]1CCC[C@H]2CCSC[C@@H](C(F)(F)F)C[C@H]21	1.0
ON[C@H]1CCC[C@@H]2CCSC[C@H](C(F)(F)F)C[C@@H]21	0.0

C14H25BO5Si (±0.3 kcal/mol):

isomer	enthalpy above the lowest of these (kcal/mol)
CC(=O)OB(O[Si](C)(C)CC(=O)O)[C@H]1CC[C@@H]2CCC[C@H]21	12.4
CC(=O)OB(O[Si](C)(C)CC(=O)O)[C@H]1CC[C@H]2CCC[C@@H]21	10.2
CC(=O)OB(O[Si](C)(C)CC(=O)O)[C@H]1CC[C@H]2CCC[C@H]21	3.3
CC(=O)OB(O[Si](C)(C)CC(=O)O)[C@H]1CC[C@@H]2CCC[C@@H]21	0.0

C4H7F3O2S (±0.5 kcal/mol):

isomer	enthalpy above the lowest of these (kcal/mol)
C[S@](=O)C[C@H](O)C(F)(F)F	9.1
CO[C@](O)(CS)C(F)(F)F	0.0

C6H8OS (±0.18 kcal/mol):

isomer	enthalpy above the lowest of these (kcal/mol)
C=C(/C=C\S)C(C)=O	0.4
C=C(/C=C/S)C(C)=O	0.0

C16H17F2N (±0.8 kcal/mol):

isomer	enthalpy above the lowest of these (kcal/mol)
CC(C)c1cc(Cc2ccncc2)cc(C(F)F)c1	5.1
FC(F)c1nccc2c3c(ccc12)CCCCCC3	0.0

C10H12NO2P (±0.2 kcal/mol):

isomer	enthalpy above the lowest of these (kcal/mol)
CP(C)/C=C\c1ccc([N+](=O)[O-])cc1	2.1
CP(C)/C=C/c1ccc([N+](=O)[O-])cc1	0.0

C10H11ClO3S (±0.2 kcal/mol):

isomer	enthalpy above the lowest of these (kcal/mol)
C[S@](=O)C[C@@H](C(=O)O)c1ccc(Cl)cc1	0.5
C[S@](=O)C[C@H](C(=O)O)c1ccc(Cl)cc1	0.0

C6H6ClN (±0.18 kcal/mol):

isomer	enthalpy above the lowest of these (kcal/mol)
N#C/C=C/C=C\CCl	2.1
N#C/C=C\C=C/CCl	1.9
N#C/C=C/C=C/CCl	0.5
N#C/C=C\C=C\CCl	0.0